## Calculated enthalpies of homolysis of CC(=O)ONCB(O)O (gas phase, 298.15 K, from a machine-learned potential, ±0.5 kcal/mol)

{"bond": "C-C", "radicals_formed": "methyl radical ([CH3]) + O=[C]ONCB(O)O", "enthalpy_of_homolysis_kcal_per_mol": 96.1}
{"bond": "C-O", "radicals_formed": "acetyl radical (C[C]=O) + [O]NCB(O)O", "enthalpy_of_homolysis_kcal_per_mol": 66.3}
{"bond": "N-O", "radicals_formed": "CC([O])=O + [NH]CB(O)O", "enthalpy_of_homolysis_kcal_per_mol": 56.4}
{"bond": "C-N", "radicals_formed": "CC(=O)O[NH] + [CH2]B(O)O", "enthalpy_of_homolysis_kcal_per_mol": 71.6}
{"bond": "C-B", "radicals_formed": "[CH2]NOC(C)=O + O[B]O", "enthalpy_of_homolysis_kcal_per_mol": 100.5}
{"bond": "B-O", "radicals_formed": "CC(=O)ONC[B]O + hydroxyl radical ([OH])", "enthalpy_of_homolysis_kcal_per_mol": 153.6}
{"bond": "C-H", "radicals_formed": "[CH2]C(=O)ONCB(O)O + hydrogen atom ([H])", "enthalpy_of_homolysis_kcal_per_mol": 98.7}
{"bond": "N-H", "radicals_formed": "CC(=O)O[N]CB(O)O + hydrogen atom ([H])", "enthalpy_of_homolysis_kcal_per_mol": 86.8}
{"bond": "C-H", "radicals_formed": "CC(=O)ON[CH]B(O)O + hydrogen atom ([H])", "enthalpy_of_homolysis_kcal_per_mol": 88.8}
{"bond": "O-H", "radicals_formed": "CC(=O)ONCB([O])O + hydrogen atom ([H])", "enthalpy_of_homolysis_kcal_per_mol": 119.8}